Computed deprotonation enthalpies of CC(=O)CN(C)C(C)=O (gas phase, 298.15 K, from a machine-learned potential, ±2 kJ/mol)

ion formed: atom | deprotonation enthalpy (kJ/mol)
- CC(=O)[CH-]N(C)C(C)=O: C | 1475
- [CH2-]C(=O)CN(C)C(C)=O: C | 1496
- [CH2-]C(=O)N(C)CC(C)=O: C | 1543